**Conformers (calculated, isolated molecules, atoms numbered as in the SMILES, hydrogens last, ±0.004 eV)**

CP(C)/C=C/[C@H]1C[C@H]1c1ccc(C#N)cc1

conformer	shape	ΔE (eV)
1	C1-P2-C4-C5 -128°; C4-C5-C6-C7 150°; C7-C8-C9-C10 146°	0.000
2	C1-P2-C4-C5 -19°; C4-C5-C6-C7 152°; C7-C8-C9-C10 147°	0.007
3	C1-P2-C4-C5 -140°; C4-C5-C6-C7 -3°; C7-C8-C9-C10 -29°	0.008
4	C1-P2-C4-C5 -138°; C4-C5-C6-C7 7°; C7-C8-C9-C10 -13°	0.015
5	C1-P2-C4-C5 117°; C4-C5-C6-C7 4°; C7-C8-C9-C10 -26°	0.029

CP(C)/C=C\[C@H]1C[C@H]1c1ccc(C#N)cc1

conformer	shape	ΔE (eV)
1	C1-P2-C4-C5 130°; C4-C5-C6-C7 153°; C7-C8-C9-C10 146°	0.000
2	C1-P2-C4-C5 135°; C4-C5-C6-C7 146°; C7-C8-C9-C10 163°	0.004
3	C1-P2-C4-C5 -132°; C4-C5-C6-C7 -142°; C7-C8-C9-C10 22°	0.019
4	C1-P2-C4-C5 80°; C4-C5-C6-C7 158°; C7-C8-C9-C10 -38°	0.026
5	C1-P2-C4-C5 179°; C4-C5-C6-C7 161°; C7-C8-C9-C10 -36°	0.026

CP(C)/C=C/[C@H]1C[C@H]1c1ccc(Cl)cc1

conformer	shape	ΔE (eV)
1	C1-P2-C4-C5 133°; C4-C5-C6-C7 148°; C7-C8-C9-C10 145°	0.000
2	C1-P2-C4-C5 130°; C4-C5-C6-C7 147°; C7-C8-C9-C10 -31°	0.001
3	C1-P2-C4-C5 -138°; C4-C5-C6-C7 -6°; C7-C8-C9-C10 -32°	0.007
4	C1-P2-C4-C5 -132°; C4-C5-C6-C7 -123°; C7-C8-C9-C10 -168°	0.076

CP(C)/C=C/[C@H]1C[C@@H]1c1ccc(Cl)cc1

conformer	shape	ΔE (eV)
1	C1-P2-C4-C5 130°; C4-C5-C6-C7 146°; C7-C8-C9-C10 -154°	0.000
2	C1-P2-C4-C5 -131°; C4-C5-C6-C7 145°; C7-C8-C9-C10 -146°	0.001
3	C1-P2-C4-C5 -129°; C4-C5-C6-C7 147°; C7-C8-C9-C10 -130°	0.004
4	C1-P2-C4-C5 -130°; C4-C5-C6-C7 12°; C7-C8-C9-C10 -137°	0.064